# Computed conformers (isolated molecules, atoms numbered as in the SMILES, hydrogens last, ±0.1 kcal/mol)

## C=C[C@@H]1CCC[C@@H]2CCCC[C@@H]2CN1

| conformer | shape | ΔE (kcal/mol) |
| --- | --- | --- |
| 1 | C1-C2-C3-C4 -116°; C6 on C7 axial; C13 on C12 equatorial | 0.00 |
| 2 | C1-C2-C3-C4 127°; C6 on C7 axial; C13 on C12 equatorial | 0.10 |
| 3 | C1-C2-C3-C4 3°; C6 on C7 axial; C13 on C12 equatorial | 0.96 |
| 4 | C1-C2-C3-C4 -113°; C6 on C7 axial; C13 on C12 equatorial | 1.01 |
| 5 | C1-C2-C3-C4 4°; C6 on C7 axial; C13 on C12 equatorial | 1.85 |

## C=C[C@@H]1CCC[C@@H]2CCCC[C@H]2CN1

| conformer | shape | ΔE (kcal/mol) |
| --- | --- | --- |
| 1 | C1-C2-C3-C4 114°; C6 on C7 equatorial; C13 on C12 equatorial | 0.00 |
| 2 | C1-C2-C3-C4 -114°; C6 on C7 equatorial; C13 on C12 equatorial | 0.20 |
| 3 | C1-C2-C3-C4 -116°; C6 on C7 equatorial; C13 on C12 equatorial | 1.53 |
| 4 | C1-C2-C3-C4 126°; C6 on C7 equatorial; C13 on C12 equatorial | 1.61 |
| 5 | C1-C2-C3-C4 3°; C6 on C7 equatorial; C13 on C12 equatorial | 2.51 |

## C=C[C@@H]1CCC[C@H]2CCCC[C@@H]2CN1

| conformer | shape | ΔE (kcal/mol) |
| --- | --- | --- |
| 1 | C1-C2-C3-C4 115°; C6 on C7 equatorial; C13 on C12 equatorial | 0.00 |
| 2 | C1-C2-C3-C4 -118°; C6 on C7 equatorial; C13 on C12 equatorial | 0.26 |
| 3 | C1-C2-C3-C4 134°; C6 on C7 equatorial; C13 on C12 equatorial | 1.91 |
| 4 | C1-C2-C3-C4 -2°; C6 on C7 equatorial; C13 on C12 equatorial | 2.34 |
| 5 | C1-C2-C3-C4 -6°; C6 on C7 equatorial; C13 on C12 equatorial | 2.82 |

## C=C[C@@H]1CCC[C@H]2CCCC[C@H]2CN1

| conformer | shape | ΔE (kcal/mol) |
| --- | --- | --- |
| 1 | C1-C2-C3-C4 -120°; C6 on C7 axial; C13 on C12 equatorial | 0.00 |
| 2 | C1-C2-C3-C4 104°; C6 on C7 axial; C13 on C12 equatorial | 0.54 |
| 3 | C1-C2-C3-C4 108°; C6 on C7 equatorial; C13 on C12 axial | 1.28 |
| 4 | C1-C2-C3-C4 15°; C6 on C7 axial; C13 on C12 equatorial | 1.29 |
| 5 | C1-C2-C3-C4 0°; C6 on C7 equatorial; C13 on C12 axial | 2.14 |

## C=C(CO/C=C/OC(F)(F)F)[Si](C)(C)C

| conformer | shape | ΔE (kcal/mol) |
| --- | --- | --- |
| 1 | C1-C2-C3-O4 -140°; C2-C3-O4-C5 73°; C3-O4-C5-C6 0°; C5-C6-O7-C8 122°; C6-O7-C8-F9 58° | 0.00 |
| 2 | C1-C2-C3-O4 -132°; C2-C3-O4-C5 -177°; C3-O4-C5-C6 -2°; C5-C6-O7-C8 -120°; C6-O7-C8-F9 63° | 0.45 |
| 3 | C1-C2-C3-O4 14°; C2-C3-O4-C5 77°; C3-O4-C5-C6 -3°; C5-C6-O7-C8 121°; C6-O7-C8-F9 177° | 0.94 |
| 4 | C1-C2-C3-O4 123°; C2-C3-O4-C5 -70°; C3-O4-C5-C6 157°; C5-C6-O7-C8 -176°; C6-O7-C8-F9 180° | 2.24 |

## C=C(CO/C=C\OC(F)(F)F)[Si](C)(C)C

| conformer | shape | ΔE (kcal/mol) |
| --- | --- | --- |
| 1 | C1-C2-C3-O4 -128°; C2-C3-O4-C5 71°; C3-O4-C5-C6 -168°; C5-C6-O7-C8 157°; C6-O7-C8-F9 180° | 0.00 |
| 2 | C1-C2-C3-O4 136°; C2-C3-O4-C5 171°; C3-O4-C5-C6 -170°; C5-C6-O7-C8 160°; C6-O7-C8-F9 180° | 0.88 |
| 3 | C1-C2-C3-O4 -137°; C2-C3-O4-C5 -171°; C3-O4-C5-C6 170°; C5-C6-O7-C8 161°; C6-O7-C8-F9 180° | 0.95 |
| 4 | C1-C2-C3-O4 -140°; C2-C3-O4-C5 76°; C3-O4-C5-C6 9°; C5-C6-O7-C8 -144°; C6-O7-C8-F9 179° | 1.16 |
| 5 | C1-C2-C3-O4 -3°; C2-C3-O4-C5 -80°; C3-O4-C5-C6 3°; C5-C6-O7-C8 141°; C6-O7-C8-F9 62° | 1.34 |